Geometry of O=C[C@H]1CCCCC[C@@]1(C[C@@H]1CCCSC1)C(F)F, C15H24F2OS (computed, gas phase, Å, at the energy minimum)

Rotational constants (GHz): 0.490, 0.225, 0.200

43
O=C[C@H]1CCCCC[C@@]1(C[C@@H]1CCCSC1)C(F)F
C -2.3519 -1.3468 -0.7078
H -1.8728 1.2144 -1.1381
F -2.6458 -2.2018 0.3116
O 0.4409 -3.1082 1.2065
C -0.9851 0.3773 -2.9108
H 2.3410 0.6269 4.0648
H -0.9079 2.6186 0.7375
H -3.1877 -0.6521 -0.8043
C -1.0317 -0.6158 -0.4650
H -0.0680 -2.2664 -2.6572
H 0.8269 0.8335 0.6664
C 0.7179 -1.8516 -2.0259
S 0.9058 3.3888 2.0167
C 1.3691 -0.6362 -2.6892
C -0.9946 0.6152 -1.3973
C 0.0548 0.8025 1.4405
C 1.9145 1.0794 3.1667
H 2.4384 3.0951 3.7719
H 1.0125 -1.0691 -0.0703
C -0.4311 2.2358 1.6401
H -0.1311 1.2275 -1.1308
H -1.5867 -0.4943 -3.1581
C -1.1006 -0.1158 0.9987
H 1.4730 -2.6344 -1.9196
C 0.4122 0.2275 -3.5121
H 2.6845 1.0533 2.3923
H 2.1802 -0.9679 -3.3383
C 1.5608 2.5283 3.4643
H 0.8595 1.2152 -3.6413
H 0.3117 -0.1972 -4.5125
C 0.1966 -1.5548 -0.6101
H -1.1712 2.2675 2.4446
H 0.8253 2.5862 4.2696
C 0.7083 0.2646 2.7142
H 1.8404 -0.0296 -1.9116
H -1.1367 -0.9832 1.6564
C -0.0093 -2.8727 0.1099
H -1.4743 1.2244 -3.3937
H -0.5693 -3.6460 -0.4431
H -2.0528 0.4086 1.1351
F -2.3250 -2.1239 -1.8290
H -0.0431 0.2504 3.5121
H 1.0022 -0.7733 2.5461